Calculated conformers (isolated molecules, atoms numbered as in the SMILES, hydrogens last, machine-learned potential, ±0.1 kcal/mol)

**C#Cc1c2c(c3cnccc3c1F)[C@@H](N)C[C@H]2CCO**

conformer,shape,ΔE (kcal/mol)
1,C5-C14-N15-H26 -52°; C16-C17-C18-C19 66°; C17-C18-C19-O20 -73°; C18-C19-O20-H35 83°; hydrogen bond O20-H···N15 1.87 Å,0.00
2,C5-C14-N15-H26 178°; C16-C17-C18-C19 46°; C17-C18-C19-O20 60°; C18-C19-O20-H35 -91°; hydrogen bond O20-H···N15 1.95 Å,1.33
3,C5-C14-N15-H26 -47°; C16-C17-C18-C19 -43°; C17-C18-C19-O20 79°; C18-C19-O20-H35 2°; hydrogen bond O20-H···N15 2.05 Å,2.90
4,C5-C14-N15-H26 -175°; C16-C17-C18-C19 -76°; C17-C18-C19-O20 -60°; C18-C19-O20-H35 -55°,3.23
5,C5-C14-N15-H26 -60°; C16-C17-C18-C19 -86°; C17-C18-C19-O20 61°; C18-C19-O20-H35 -179°,3.87

**C#Cc1c[nH]c(C(F)F)c1CCCc1n[nH]cc1Cl**

conformer,shape,ΔE (kcal/mol)
1,N5-C6-C7-F8 -83°; C6-C10-C11-C12 108°; C10-C11-C12-C13 -71°; C11-C12-C13-C14 -70°; C12-C13-C14-N15 100°,0.00
2,N5-C6-C7-F8 40°; C6-C10-C11-C12 106°; C10-C11-C12-C13 -72°; C11-C12-C13-C14 -72°; C12-C13-C14-N15 96°,0.02
3,N5-C6-C7-F8 83°; C6-C10-C11-C12 -119°; C10-C11-C12-C13 80°; C11-C12-C13-C14 -58°; C12-C13-C14-N15 112°,0.04
4,N5-C6-C7-F8 44°; C6-C10-C11-C12 82°; C10-C11-C12-C13 -170°; C11-C12-C13-C14 68°; C12-C13-C14-N15 17°,1.47
5,N5-C6-C7-F8 -89°; C6-C10-C11-C12 71°; C10-C11-C12-C13 47°; C11-C12-C13-C14 -82°; C12-C13-C14-N15 -41°,1.50

**C#Cc1c[nH]c(CC(=O)[C@@H]2CCNC2)c1S(=O)(=O)CC(=O)OC**

conformer,shape,ΔE (kcal/mol)
1,N5-C6-C7-C8 -12°; C6-C7-C8-O9 10°; C7-C8-C10-C11 -160°; C6-C15-S16-O17 -10°; C15-S16-C19-C20 -75°; hydrogen bond N5-H···O9 1.96 Å,0.00
2,N5-C6-C7-C8 60°; C6-C7-C8-O9 -74°; C7-C8-C10-C11 -162°; C6-C15-S16-O17 13°; C15-S16-C19-C20 73°,0.30
3,N5-C6-C7-C8 -12°; C6-C7-C8-O9 -1°; C7-C8-C10-C11 -11°; C6-C15-S16-O17 -145°; C15-S16-C19-C20 -78°; hydrogen bond N5-H···O9 1.96 Å,1.62
4,N5-C6-C7-C8 -12°; C6-C7-C8-O9 10°; C7-C8-C10-C11 -151°; C6-C15-S16-O17 -6°; C15-S16-C19-C20 -158°; hydrogen bond N5-H···O9 1.96 Å,1.83
5,N5-C6-C7-C8 -43°; C6-C7-C8-O9 46°; C7-C8-C10-C11 -177°; C6-C15-S16-O17 162°; C15-S16-C19-C20 -41°; hydrogen bond N5-H···O9 2.10 Å,2.15

**C#Cc1c[nH]c(CC)c1B(O)OC**

conformer,shape,ΔE (kcal/mol)
1,N5-C6-C7-C8 95°; C6-C9-B10-O11 -178°; C9-B10-O11-H22 0°; C9-B10-O12-C13 -180°,0.00
2,N5-C6-C7-C8 84°; C6-C9-B10-O11 39°; C9-B10-O11-H22 -177°; C9-B10-O12-C13 9°,5.23
3,N5-C6-C7-C8 94°; C6-C9-B10-O11 -41°; C9-B10-O11-H22 177°; C9-B10-O12-C13 -9°,5.61
4,N5-C6-C7-C8 50°; C6-C9-B10-O11 137°; C9-B10-O11-H22 2°; C9-B10-O12-C13 -18°,7.35